Geometry (computed, gas phase, Å, at the energy minimum)

18
C9H6FNO
C -1.2903 0.4043 -0.1830
H 0.0927 -1.6527 -1.2182
O -1.7855 1.4842 0.4497
H -2.1886 -1.0096 -1.6014
N -3.1158 1.6665 0.0805
H 2.8036 1.0789 1.8868
C 2.1942 0.4970 1.2122
C 0.8699 0.8280 0.9602
C -3.3757 0.6962 -0.7565
H 0.4282 1.6863 1.4437
F 4.0116 -0.9323 0.8181
C 2.7335 -0.6073 0.5785
C 0.1012 0.0589 0.0840
C 2.0000 -1.3909 -0.2954
H -4.3622 0.6316 -1.1830
C 0.6782 -1.0501 -0.5388
H 2.4619 -2.2442 -0.7681
C -2.2569 -0.1448 -0.9692

Structure: Fc1ccc(-c2ccno2)cc1

30
C14H13NO2
O 0.9033 -1.9593 6.0379
C 1.0941 -1.7072 3.7559
H 0.0826 3.1485 -3.7812
N 1.5426 -2.2568 5.0392
H -0.5901 -0.7318 4.6375
H -1.3608 0.1960 2.4664
H -1.7930 0.8086 -4.4022
H 0.3396 -1.8206 -1.1138
C -0.0629 -0.8169 -1.1424
C -1.4310 1.5975 -3.7412
C -0.4798 -0.2797 -2.3529
C -0.0455 -0.9190 3.7256
O 2.5296 -2.9782 5.0337
C 0.2544 -0.6552 1.3330
H -0.3844 -0.8664 -3.2578
H 2.7110 -2.6006 2.6820
C 1.3992 -1.4562 1.4053
H -0.8352 1.7829 0.8783
H -2.2586 2.2918 -3.5902
C -1.1584 1.7241 -1.2368
H 1.9757 -1.6443 0.5107
C -0.1888 -0.0881 0.0429
H -1.5828 2.7199 -1.2654
C -0.4598 -0.3993 2.5087
C -0.7453 1.1913 -0.0227
C -1.0330 0.9989 -2.4210
H 0.5742 1.6488 -4.5606
C 1.8254 -1.9888 2.6127
H -0.5577 2.7331 -5.3743
C -0.2646 2.3270 -4.4071

Structure: CCc1ccc(-c2ccc([N+](=O)[O-])cc2)cc1

30
C7H18N2OSSi
H 2.2911 -1.0944 3.4180
H 2.3390 2.0196 2.9829
N -0.9448 -1.7466 -1.7684
N -0.5992 1.0709 -3.5793
H -1.1797 -0.3314 3.7207
H -2.3987 0.1969 -2.7325
H -0.0102 0.6695 4.5784
C -0.3270 0.1393 0.6420
H -0.9350 -0.7632 0.7191
C -1.4491 0.6481 -2.4403
H -0.9945 0.9953 0.5140
H -1.1747 1.4175 3.4876
C 1.7468 1.8727 2.0784
H -1.1061 1.1543 -4.4492
H -0.0807 -0.9520 -4.1859
C 0.2060 -0.1697 -3.4824
C -0.5360 0.5448 3.6305
H 1.1178 -2.0655 2.5277
S 0.7546 -0.0010 -0.7930
H 2.4463 -1.2875 1.6698
H -0.1547 -2.3820 -1.7048
C -0.4138 -0.4332 -2.0900
H -1.6168 1.4246 -1.6958
Si 0.6771 0.3521 2.2239
C 1.7313 -1.1643 2.4839
H 1.1398 2.7664 1.9266
H 1.2830 -0.0066 -3.5147
H 2.4341 1.7921 1.2354
H -2.5490 -2.4331 -2.5051
O -1.6966 -2.2337 -2.8973

Structure: C[Si](C)(C)CSC1(NO)CNC1